# Geometry, calculated (isolated molecules, Å, at the energy minimum)

30
C15H13NO
C -0.207 1.375 -0.441
H -0.398 4.721 1.519
H 0.792 2.778 2.486
C 1.153 0.186 -2.157
C -0.393 -3.401 1.237
C -0.341 3.791 0.971
C -0.149 -1.139 -0.390
H 1.285 -0.753 -2.694
C 0.950 -1.964 -0.157
H -0.943 0.067 -1.931
C 0.391 1.498 0.814
C -1.502 -2.581 1.012
H -1.345 2.394 -1.948
H -2.229 -0.825 0.038
C 0.832 -3.090 0.650
H -1.470 4.519 -0.705
H -2.451 -2.826 1.467
C 0.326 2.699 1.514
C -1.372 -1.464 0.206
H 1.687 -3.725 0.831
O 2.360 0.407 -1.452
C -0.943 3.677 -0.277
C -0.083 0.102 -1.254
H 1.909 -1.719 -0.589
N -0.617 -5.493 2.752
H 0.898 0.647 1.249
C -0.516 -4.559 2.074
H 2.264 1.224 -0.954
C -0.873 2.478 -0.977
H 0.988 0.977 -2.893
SMILES: N#Cc1ccc([C@H](CO)c2ccccc2)cc1

29
C14H13NSi
C -0.125 1.217 0.027
H -1.207 0.916 2.474
C 2.501 -0.138 2.452
C 1.765 -0.233 3.627
H 0.118 2.932 -2.095
C -0.163 -1.168 -0.871
H -0.153 0.082 4.539
C -1.771 -1.838 -2.536
H -3.163 -0.323 -3.154
H -0.271 -3.136 -1.722
C -0.701 0.120 -0.843
H -2.217 1.401 -1.666
H 2.492 0.404 0.382
C -2.322 -0.555 -2.517
C -0.691 -2.141 -1.709
H 2.229 -0.601 4.530
H 0.667 -1.418 -0.226
C -1.787 0.408 -1.678
H 1.554 3.407 -0.213
N -2.753 -3.648 -4.112
C -0.165 0.624 2.467
C 0.562 0.724 1.279
H 2.039 1.554 -1.681
H -0.961 1.853 0.335
Si 0.965 2.339 -1.042
C 1.904 0.338 1.288
H 3.541 -0.431 2.439
C 0.428 0.152 3.631
C -2.315 -2.840 -3.406
SMILES: N#Cc1ccc([C@H]([SiH3])c2ccccc2)cc1

22
C9H9NO3
C 0.458 0.892 -1.399
N 1.382 0.257 1.920
C 0.127 0.705 2.064
H -1.968 0.977 2.808
H -0.574 -1.896 0.217
C 0.511 -1.872 -1.632
H 1.515 0.921 -3.266
H 0.433 1.971 -1.313
H 1.969 0.226 2.735
C -0.129 0.111 -0.408
C -2.189 0.298 1.062
H 1.713 -0.096 1.042
O -2.828 -0.270 0.222
H 0.521 -2.948 -1.723
H -0.835 1.836 0.612
C -0.100 -1.280 -0.535
C 1.069 0.301 -2.502
O -0.307 1.097 3.143
C -0.738 0.762 0.803
H 1.568 -1.546 -3.473
O -2.697 0.637 2.242
C 1.098 -1.083 -2.618
SMILES: NC(=O)[C@H](C(=O)O)c1ccccc1

19
C8H8FNO
C -1.328 0.165 0.546
C -1.208 2.539 0.147
H -2.577 1.607 1.514
O 0.106 -2.398 1.548
H 2.680 -1.903 -0.211
C -1.779 1.452 0.803
N 2.161 -2.137 0.613
H -1.562 3.541 0.347
H -0.625 -2.093 -0.933
H 2.621 -2.542 1.406
C -0.182 2.332 -0.766
H -1.758 -0.681 1.064
C -0.296 -0.041 -0.369
F 1.126 -1.441 -1.661
H 0.264 3.171 -1.280
C 0.195 -1.443 -0.630
C 0.277 1.044 -1.025
C 0.815 -2.054 0.624
H 1.071 0.883 -1.738
SMILES: NC(=O)[C@H](F)c1ccccc1

23
C9H8F3NO2
C -2.685 -1.249 0.513
F -3.887 -0.765 0.262
H -1.541 -0.803 -2.332
C 1.783 0.033 0.686
C 2.620 1.101 0.978
C -0.419 -0.919 -0.009
H 0.445 3.648 0.476
H -1.047 1.753 -0.037
H -0.412 -1.737 -3.269
C 2.142 2.406 0.905
H -0.337 -1.669 0.776
F -2.496 -1.253 1.833
H 2.154 -0.981 0.727
C -0.021 1.570 0.242
C 0.823 2.637 0.536
N -0.687 -1.322 -2.398
H 3.644 0.914 1.267
C 0.050 -1.589 -1.302
H 2.793 3.236 1.137
O 1.053 -2.272 -1.293
C 0.458 0.266 0.319
O -1.787 -0.485 -0.129
F -2.648 -2.523 0.112
SMILES: NC(=O)[C@H](OC(F)(F)F)c1ccccc1

20
C8H9NOS
C -0.561 1.364 -1.856
H -0.770 0.763 1.597
H 1.220 1.486 -0.660
H -2.733 -1.235 -1.846
C 0.150 -0.337 -0.292
H 3.364 -0.885 1.343
C -1.674 0.599 -2.194
H -2.375 0.959 -2.933
C 1.101 -0.838 0.763
H -1.122 -2.058 -0.165
H -0.192 1.088 3.202
H -0.396 2.320 -2.332
O 1.911 -0.207 2.940
H 0.841 -1.871 1.001
C -0.966 -1.097 -0.637
N -0.105 0.600 2.330
S 2.806 -0.819 0.127
C 0.347 0.899 -0.913
C 1.032 -0.099 2.108
C -1.875 -0.633 -1.584
SMILES: NC(=O)[C@H](S)c1ccccc1